## Vibrations (computed, gas phase, harmonic)

### CS[C@@H](N)C(=O)NCF, C4H9FN2OS

Frequencies (harmonic, cm-1): 52, 67, 78, 107, 164, 179, 219, 250, 283, 334, 347, 512, 534, 630, 656, 710, 741, 802, 868, 911, 988, 997, 1021, 1109, 1133, 1154, 1196, 1275, 1310, 1323, 1346, 1364, 1438, 1471, 1494, 1509, 1561, 1651, 1764, 3040, 3051, 3099, 3144, 3157, 3171, 3499, 3588, 3608
Zero-point energy: 89.9 kcal/mol
Entropy at 298.15 K (vibrations below 60 cm^-1 counted as 60): 431.3 J/(mol K)
Rotational constants (GHz): 2.544, 0.745, 0.657

### COC(=O)c1cnn([C@@H](C)[C@@]23CCCCC[C@H]2CO3)c1C(F)(F)F, C16H21F3N2O3

Frequencies (harmonic, cm-1): 15, 30, 39, 45, 66, 101, 114, 132, 145, 154, 165, 168, 184, 198, 214, 220, 250, 286, 288, 294, 313, 327, 344, 350, 355, 369, 394, 429, 466, 487, 494, 519, 530, 570, 573, 637, 679, 694, 715, 734, 747, 769, 785, 795, 802, 820, 865, 898, 901, 913, 932, 956, 974, 977, 994, 1021, 1036, 1045, 1060, 1073, 1078, 1096, 1116, 1132, 1138, 1163, 1173, 1183, 1186, 1188, 1215, 1219, 1222, 1236, 1243, 1250, 1258, 1277, 1288, 1308, 1322, 1325, 1330, 1353, 1361, 1373, 1382, 1386, 1391, 1402, 1408, 1415, 1438, 1455, 1479, 1494, 1496, 1497, 1498, 1500, 1506, 1509, 1511, 1515, 1519, 1543, 1605, 1790, 3028, 3032, 3040, 3041, 3046, 3048, 3057, 3065, 3066, 3070, 3077, 3081, 3090, 3102, 3107, 3136, 3148, 3154, 3179, 3195, 3272
Zero-point energy: 230.5 kcal/mol
Entropy at 298.15 K (vibrations below 60 cm^-1 counted as 60): 643.1 J/(mol K)
Rotational constants (GHz): 0.450, 0.162, 0.144

### S[C@@H]1CCc2ccccc2S1, C9H10S2

Frequencies (harmonic, cm-1): 42, 125, 174, 205, 239, 260, 287, 329, 390, 416, 438, 502, 523, 571, 674, 687, 723, 755, 768, 804, 871, 905, 942, 960, 975, 994, 1048, 1062, 1091, 1099, 1148, 1171, 1177, 1217, 1226, 1257, 1298, 1310, 1324, 1375, 1384, 1473, 1482, 1488, 1517, 1615, 1642, 2692, 3020, 3040, 3059, 3079, 3096, 3168, 3176, 3195, 3210
Zero-point energy: 103.9 kcal/mol
Entropy at 298.15 K (vibrations below 60 cm^-1 counted as 60): 410.6 J/(mol K)
Rotational constants (GHz): 2.156, 0.525, 0.430

### O[C@@H](CF)CCc1ccccc1, C10H13FO

Frequencies (harmonic, cm-1): 32, 48, 56, 121, 161, 174, 234, 320, 354, 393, 412, 414, 469, 505, 532, 589, 629, 712, 761, 776, 835, 862, 914, 935, 957, 985, 989, 1005, 1019, 1049, 1056, 1082, 1097, 1122, 1144, 1173, 1198, 1203, 1233, 1239, 1277, 1314, 1323, 1339, 1361, 1376, 1395, 1424, 1457, 1479, 1487, 1499, 1505, 1534, 1632, 1655, 3017, 3032, 3053, 3061, 3081, 3112, 3126, 3164, 3175, 3186, 3195, 3207, 3825
Zero-point energy: 133.1 kcal/mol
Entropy at 298.15 K (vibrations below 60 cm^-1 counted as 60): 445.6 J/(mol K)
Rotational constants (GHz): 1.667, 0.479, 0.455

### O/N=C/N1C[C@@H](C(F)F)[C@H]1B(O)O, C5H9BF2N2O3

Frequencies (harmonic, cm-1): 48, 68, 89, 107, 134, 138, 157, 197, 242, 260, 278, 334, 373, 383, 410, 490, 508, 570, 594, 634, 670, 778, 801, 842, 856, 947, 966, 990, 992, 1037, 1045, 1081, 1101, 1158, 1163, 1169, 1196, 1234, 1246, 1280, 1297, 1312, 1349, 1361, 1412, 1432, 1434, 1455, 1490, 1518, 1689, 2962, 3039, 3117, 3126, 3138, 3148, 3583, 3845, 3856
Zero-point energy: 103.1 kcal/mol
Entropy at 298.15 K (vibrations below 60 cm^-1 counted as 60): 475.1 J/(mol K)
Rotational constants (GHz): 1.251, 0.530, 0.411